Calculated isomers of C11H15N5O6 (gas phase, 298.15 K, ±4 kJ/mol):

isomer                                                              relative enthalpy (kJ/mol)
O=C(Oc1nn[nH]n1)[C@@]12C[C@@H]([N+](=O)[O-])[C@@H](O)C[C@@H]1CCCO2  66.8
O=COC[C@@](O)(C(=O)Nc1cnno1)[C@@H]1C[C@H](/C=N/O)CN1                0.0